Reaction energies, calculated (isolated molecules, 298.15 K, ±4 kJ/mol)

reaction	ΔH (kJ/mol)
COC(=O)c1cc(OC(C)=O)nc(C(=O)OC)n1 + ClCl ⇌ COC(=O)c1nc(OC(C)=O)c(Cl)c(C(=O)OC)n1 + Cl	-95.9